**Electron affinities of radicals (computed, isolated molecules, 298.15 K, from a machine-learned potential, ±0.5 kcal/mol)**

radical	anion	electron affinity (kcal/mol)
CCC1CC[C](C=O)C(N(C)C)C1	CCC1CC[C-](C=O)C(N(C)C)C1	41.8
CCC1CC[C](C=O)CC1Br	CCC1CC[C-](C=O)CC1Br	46.3